Computed geometry (isolated molecules, Å, at the energy minimum)

33
C10H11F3N6OS2
H 0.1957 1.8652 -0.7012
N -0.2659 -0.8820 3.7174
C -0.0987 -2.0601 -1.3887
N 1.0685 3.7811 -3.4654
H -0.9308 -1.9231 5.3750
N 1.9741 3.2007 -4.3095
N 0.6261 0.9533 -0.7620
C 0.0017 -1.3271 -0.0915
H -3.0388 -2.0413 -1.4877
C 1.4502 0.7380 -1.8026
F -0.1443 2.6191 1.4096
H 0.8848 -2.1751 -1.8425
H -0.3869 -2.9404 4.0469
C 0.5279 1.6655 2.0848
H 2.8874 1.2701 -4.1863
S -1.0915 -1.2143 -2.6469
O 2.1163 -0.2348 -2.0503
H -0.5193 -3.0517 -1.2170
H -3.3423 -0.5591 -2.4115
H -1.9644 -2.1366 3.9482
S -0.3872 -2.1709 1.3697
F 1.8249 1.9720 1.9647
H -0.3637 -0.0112 4.2065
C 2.2238 2.0212 -3.8021
N 1.4988 1.8697 -2.6789
C -2.6429 -1.0613 -1.7480
C -0.9326 -2.0303 4.2948
C 0.2980 -0.0270 0.1905
F 0.2104 1.8197 3.3808
H -2.5117 -0.4628 -0.8485
C 0.2061 0.3076 1.5838
C -0.1514 -0.7715 2.3601
N 0.7777 2.9971 -2.4923
SMILES: CNc1sc(CSC)c(NC(=O)n2cnnn2)c1C(F)(F)F

36
C11H17N5OS2
C 0.0079 0.2498 -0.7892
H 2.4185 -0.9767 -0.3317
C -1.4997 0.3109 -0.9380
C 0.6977 1.2336 0.1118
C 4.0183 0.3911 1.2832
H -0.0656 -1.4017 2.2222
H 1.5330 -2.1166 0.6778
H -4.2456 0.4031 1.1448
H 1.6686 1.6184 -0.1578
H -1.8361 -1.6357 0.7774
N 3.9711 0.8800 0.0600
N 1.8962 0.2555 -2.3679
H -5.3304 -1.1118 -0.4880
H -1.7624 1.1992 -1.5195
C -4.2499 -1.1280 -0.3550
S 2.9206 -0.7496 1.9771
H -3.8058 -1.3690 -1.3200
N 5.8094 1.9198 0.7936
H 2.4599 0.7766 -1.7184
C -3.7652 0.2123 0.1844
C 0.6779 -0.2527 -2.0474
C -2.2559 0.3096 0.3885
H 2.3589 -0.1754 -3.1488
N -1.7843 -0.7525 1.2735
H -2.0610 1.2488 0.9175
H -4.0219 -1.9358 0.3401
H 0.0632 1.9471 0.6211
O 0.1240 -1.0754 -2.7577
N 5.0015 1.7355 -0.1691
C -0.4104 -0.5164 1.6844
C 1.8115 -1.0685 0.5634
S 5.3568 1.0084 2.1415
H -1.7997 -0.5571 -1.5240
H -0.4153 0.3061 2.4032
H -4.0698 1.0130 -0.4937
C 0.5840 -0.1959 0.5610
SMILES: CC[C@@H]1C[C@@]2(C(N)=O)C[C@@]2(CSc2nnns2)CN1

37
C11H20N2O4
H 2.6817 0.3076 -1.8771
H -1.6242 -2.4842 -2.0749
C -0.2389 2.8371 0.7411
C 1.5988 0.1979 -1.8029
H -0.3217 2.1122 2.7367
H 0.0365 -2.7178 -1.5500
O -1.3956 3.4869 0.9813
C 0.0649 1.7882 1.7714
H -0.2928 -1.5850 2.3396
N -0.3100 -1.0383 -2.7830
H 1.1470 -0.5750 2.4595
H 1.1517 1.1607 -2.0497
O 3.2321 -1.0814 0.3099
C -1.0855 -1.2666 -0.4155
H 1.4240 -0.4991 -3.7947
C -0.5406 0.3922 1.4594
C -2.0543 0.4651 1.6836
H -1.5065 4.1171 0.2572
H 1.1483 1.7249 1.8484
H -0.2371 -0.2530 3.4946
C 0.0572 -0.5659 2.4918
H 1.7361 0.7619 0.2111
N 2.0320 -1.2527 0.1462
H -0.6045 0.7707 -0.6428
H -2.1122 -0.9098 -0.4954
H -1.0681 -2.0215 0.3699
C 1.1355 -0.8456 -2.8023
C -0.2438 -0.0434 -0.0077
O 0.4474 3.0844 -0.2194
H -2.5474 1.0744 0.9262
C -0.7324 -1.9601 -1.7304
H 1.6676 -1.7920 -2.6235
H -2.2625 0.9097 2.6570
C 1.2561 -0.0463 -0.3319
H -0.5963 -1.4106 -3.6762
H -2.4999 -0.5274 1.6697
O 1.4574 -2.3154 0.3228
SMILES: CC(C)(CC(=O)O)[C@@H]1CCNCC[C@@H]1[N+](=O)[O-]

37
C11H20N2O4
H -0.0357 2.2086 0.4702
C 2.0161 1.5609 0.4429
H -1.4663 0.5271 -1.5569
H 3.2404 2.4512 -0.8945
C 0.3637 1.4239 -2.1768
H -0.0213 2.3876 -1.8442
H 2.4071 2.2160 1.2215
H 0.7708 -0.6732 0.0010
H -2.5685 -2.2487 0.6760
C -2.3359 0.4488 1.0511
H -2.2888 -1.4654 -0.8680
O 0.1874 -3.2226 2.0452
N 2.2570 2.2251 -0.8310
C -0.4050 0.3243 -1.4391
O 0.7341 -1.6603 -2.0404
H -3.1550 -0.0193 1.5984
C 1.8784 1.4348 -1.9952
H 2.2612 0.4054 -1.9570
H 2.3211 1.9121 -2.8685
H -2.7446 0.8225 0.1120
H 0.4449 1.1705 1.7933
H 1.0356 -3.6835 2.0052
C -1.2198 -0.5695 0.8104
C 0.4753 -1.9125 2.1814
C 0.5356 1.3117 0.7182
C -0.7540 -1.0491 2.2097
O 1.6079 -1.5066 2.2544
C -1.8067 -1.7697 0.0608
H -0.5264 -0.1979 2.8464
H -1.5726 -1.6062 2.6641
H 2.5435 0.6004 0.5275
H 0.1109 1.3286 -3.2337
H -1.9854 1.3008 1.6326
O -1.0069 -1.0939 -3.1927
H -1.0494 -2.5166 -0.1724
C -0.0338 0.0637 0.0248
N -0.2149 -0.9291 -2.2767
SMILES: CC(C)(CC(=O)O)[C@@H]1CCNCC[C@H]1[N+](=O)[O-]